# Vibrations of NC(=O)c1nc(Cl)c[nH]1, C4H4ClN3O, computed (isolated molecules, harmonic)

Vibrational wavenumbers, cm⁻¹: 85, 142, 142, 266, 303, 311, 370, 476, 576, 583, 627, 667, 684, 688, 769, 793, 978, 1007, 1095, 1111, 1198, 1254, 1333, 1427, 1494, 1512, 1575, 1626, 1761, 3298, 3598, 3646, 3744
Zero-point energy: 55.9 kcal/mol
Entropy at 298.15 K (vibrations below 60 cm^-1 counted as 60): 372.9 J/(mol K)
Rotational constants (GHz): 3.920, 0.773, 0.646